**Bond dissociation enthalpies (calculated, gas phase, 298.15 K, some bonds left out, machine-learned potential, ±2 kJ/mol)**

**CC(=O)C(N)C(=O)OCC(=O)O**

bond	radicals formed	bond dissociation enthalpy (kJ/mol)
O-H	CC(=O)C(N)C(=O)OCC([O])=O + [H] (hydrogen atom)	470.6
C-O	CC(=O)C(N)C(=O)OC[C]=O + [OH] (hydroxyl radical)	460.1
N-H	CC(=O)C([NH])C(=O)OCC(=O)O + [H] (hydrogen atom)	429.4
C-O	CC(=O)C(N)[C]=O + [O]CC(=O)O	428.7
C-H	[CH2]C(=O)C(N)C(=O)OCC(=O)O + [H] (hydrogen atom)	408.1
C-H	CC(=O)C(N)C(=O)O[CH]C(=O)O + [H] (hydrogen atom)	393.6
C-C	[CH2]OC(=O)C(N)C(C)=O + O=[C]O	381.9
C-C	[CH3] (methyl radical) + NC([C]=O)C(=O)OCC(=O)O	364.8
C-N	CC(=O)[CH]C(=O)OCC(=O)O + [NH2] (amino radical)	334.7
C-H	CC(=O)[C](N)C(=O)OCC(=O)O + [H] (hydrogen atom)	299.7
C-C	C[C]=O (acetyl radical) + N[CH]C(=O)OCC(=O)O	266.4

**CC(=O)C(N)C(=O)OCC(C)C**

bond	radicals formed	bond dissociation enthalpy (kJ/mol)
N-H	CC(=O)C([NH])C(=O)OCC(C)C + [H] (hydrogen atom)	429.2
C-H	[CH2]C(C)COC(=O)C(N)C(C)=O + [H] (hydrogen atom)	427.5
C-O	CC(=O)C(N)[C]=O + CC(C)C[O]	422.2
C-H	CC(=O)C(N)C(=O)O[CH]C(C)C + [H] (hydrogen atom)	417.3
C-H	C[C](C)COC(=O)C(N)C(C)=O + [H] (hydrogen atom)	407.2
C-H	[CH2]C(=O)C(N)C(=O)OCC(C)C + [H] (hydrogen atom)	403.4
C-C	[CH2]OC(=O)C(N)C(C)=O + C[CH]C (isopropyl radical)	374.3
C-C	C[CH]COC(=O)C(N)C(C)=O + [CH3] (methyl radical)	373.2
C-C	[CH3] (methyl radical) + CC(C)COC(=O)C(N)[C]=O	360.0
C-N	CC(=O)[CH]C(=O)OCC(C)C + [NH2] (amino radical)	330.8
C-H	CC(=O)[C](N)C(=O)OCC(C)C + [H] (hydrogen atom)	296.5
C-C	C[C]=O (acetyl radical) + CC(C)COC(=O)[CH]N	265.9

**CC(=O)C(N)C(=O)OCC(F)(F)F**

bond	radicals formed	bond dissociation enthalpy (kJ/mol)
C-F	CC(=O)C(N)C(=O)OC[C](F)F + [F] (fluorine atom)	528.4
N-H	CC(=O)C([NH])C(=O)OCC(F)(F)F + [H] (hydrogen atom)	422.6
C-H	CC(=O)C(N)C(=O)O[CH]C(F)(F)F + [H] (hydrogen atom)	418.4
C-O	CC(=O)C(N)[C]=O + [O]CC(F)(F)F	416.0
C-C	[CH2]OC(=O)C(N)C(C)=O + F[C](F)F	401.6
C-H	[CH2]C(=O)C(N)C(=O)OCC(F)(F)F + [H] (hydrogen atom)	400.5
C-C	[CH3] (methyl radical) + NC([C]=O)C(=O)OCC(F)(F)F	363.9
C-N	CC(=O)[CH]C(=O)OCC(F)(F)F + [NH2] (amino radical)	328.8
C-H	CC(=O)[C](N)C(=O)OCC(F)(F)F + [H] (hydrogen atom)	292.3
C-C	C[C]=O (acetyl radical) + N[CH]C(=O)OCC(F)(F)F	256.4

**CC(=O)C(N)C(=O)OCC1CC1**

bond	radicals formed	bond dissociation enthalpy (kJ/mol)
C-H	CC(=O)C(N)C(=O)OCC1[CH]C1 + [H] (hydrogen atom)	457.1
C-H	CC(=O)C(N)C(=O)OC[C]1CC1 + [H] (hydrogen atom)	449.3
N-H	CC(=O)C([NH])C(=O)OCC1CC1 + [H] (hydrogen atom)	428.2
C-O	CC(=O)C(N)[C]=O + [O]CC1CC1	420.9
C-C	[CH2]OC(=O)C(N)C(C)=O + [CH]1CC1	417.1
C-H	CC(=O)C(N)C(=O)O[CH]C1CC1 + [H] (hydrogen atom)	407.5
C-H	[CH2]C(=O)C(N)C(=O)OCC1CC1 + [H] (hydrogen atom)	401.4
C-C	[CH3] (methyl radical) + NC([C]=O)C(=O)OCC1CC1	357.3
C-N	CC(=O)[CH]C(=O)OCC1CC1 + [NH2] (amino radical)	330.3
C-H	CC(=O)[C](N)C(=O)OCC1CC1 + [H] (hydrogen atom)	295.8
C-C	C[C]=O (acetyl radical) + N[CH]C(=O)OCC1CC1	265.4